Bond dissociation enthalpies, calculated (isolated molecules, 298.15 K, ±0.5 kcal/mol):

CC(C)(C)CC(N)CC(F)(F)F:

{"bond": "C-F", "radicals_formed": "CC(C)(C)CC(N)C[C](F)F + [F] (fluorine atom)", "bond_dissociation_enthalpy_kcal_per_mol": 127.2}
{"bond": "C-C", "radicals_formed": "[CH2]C(N)CC(C)(C)C + F[C](F)F", "bond_dissociation_enthalpy_kcal_per_mol": 101.0}
{"bond": "N-H", "radicals_formed": "CC(C)(C)CC([NH])CC(F)(F)F + [H] (hydrogen atom)", "bond_dissociation_enthalpy_kcal_per_mol": 100.9}
{"bond": "C-H", "radicals_formed": "CC(C)(C)CC(N)[CH]C(F)(F)F + [H] (hydrogen atom)", "bond_dissociation_enthalpy_kcal_per_mol": 100.6}
{"bond": "C-H", "radicals_formed": "[CH2]C(C)(C)CC(N)CC(F)(F)F + [H] (hydrogen atom)", "bond_dissociation_enthalpy_kcal_per_mol": 100.6}
{"bond": "C-H", "radicals_formed": "CC(C)(C)[CH]C(N)CC(F)(F)F + [H] (hydrogen atom)", "bond_dissociation_enthalpy_kcal_per_mol": 98.2}
{"bond": "C-H", "radicals_formed": "CC(C)(C)C[C](N)CC(F)(F)F + [H] (hydrogen atom)", "bond_dissociation_enthalpy_kcal_per_mol": 88.3}
{"bond": "C-C", "radicals_formed": "C[C](C)C (tert-butyl radical) + [CH2]C(N)CC(F)(F)F", "bond_dissociation_enthalpy_kcal_per_mol": 84.8}
{"bond": "C-C", "radicals_formed": "[CH3] (methyl radical) + C[C](C)CC(N)CC(F)(F)F", "bond_dissociation_enthalpy_kcal_per_mol": 84.7}
{"bond": "C-C", "radicals_formed": "CC(C)(C)C[CH]N + [CH2]C(F)(F)F", "bond_dissociation_enthalpy_kcal_per_mol": 83.5}
{"bond": "C-N", "radicals_formed": "CC(C)(C)C[CH]CC(F)(F)F + [NH2] (amino radical)", "bond_dissociation_enthalpy_kcal_per_mol": 83.3}
{"bond": "C-C", "radicals_formed": "[CH2]C(C)(C)C + N[CH]CC(F)(F)F", "bond_dissociation_enthalpy_kcal_per_mol": 79.7}

OB(O)C1CCC(C(F)(F)F)C1:

{"bond": "B-O", "radicals_formed": "[OH] (hydroxyl radical) + O[B]C1CCC(C(F)(F)F)C1", "bond_dissociation_enthalpy_kcal_per_mol": 151.0}
{"bond": "C-F", "radicals_formed": "OB(O)C1CCC([C](F)F)C1 + [F] (fluorine atom)", "bond_dissociation_enthalpy_kcal_per_mol": 130.8}
{"bond": "O-H", "radicals_formed": "[O]B(O)C1CCC(C(F)(F)F)C1 + [H] (hydrogen atom)", "bond_dissociation_enthalpy_kcal_per_mol": 113.5}
{"bond": "C-H", "radicals_formed": "OB(O)C1C[CH]C(C(F)(F)F)C1 + [H] (hydrogen atom)", "bond_dissociation_enthalpy_kcal_per_mol": 100.2}
{"bond": "C-H", "radicals_formed": "OB(O)C1[CH]C(C(F)(F)F)CC1 + [H] (hydrogen atom)", "bond_dissociation_enthalpy_kcal_per_mol": 99.3}
{"bond": "C-C", "radicals_formed": "OB(O)C1C[CH]CC1 + F[C](F)F", "bond_dissociation_enthalpy_kcal_per_mol": 99.1}
{"bond": "C-B", "radicals_formed": "O[B]O + FC(F)(F)C1C[CH]CC1", "bond_dissociation_enthalpy_kcal_per_mol": 98.5}
{"bond": "C-H", "radicals_formed": "OB(O)C1CC[C](C(F)(F)F)C1 + [H] (hydrogen atom)", "bond_dissociation_enthalpy_kcal_per_mol": 98.1}
{"bond": "C-H", "radicals_formed": "OB(O)C1[CH]CC(C(F)(F)F)C1 + [H] (hydrogen atom)", "bond_dissociation_enthalpy_kcal_per_mol": 96.9}
{"bond": "C-H", "radicals_formed": "OB(O)[C]1CCC(C(F)(F)F)C1 + [H] (hydrogen atom)", "bond_dissociation_enthalpy_kcal_per_mol": 91.0}

O=Cc1cc(CO)on1:

{"bond": "C-H", "radicals_formed": "O=Cc1[c]c(CO)on1 + [H] (hydrogen atom)", "bond_dissociation_enthalpy_kcal_per_mol": 123.0}
{"bond": "C-C", "radicals_formed": "O=Cc1c[c]on1 + [CH2]O", "bond_dissociation_enthalpy_kcal_per_mol": 107.2}
{"bond": "O-H", "radicals_formed": "[O]Cc1cc(C=O)no1 + [H] (hydrogen atom)", "bond_dissociation_enthalpy_kcal_per_mol": 106.1}
{"bond": "C-C", "radicals_formed": "[CH]=O (formyl radical) + OCc1c[c]no1", "bond_dissociation_enthalpy_kcal_per_mol": 100.9}
{"bond": "C-H", "radicals_formed": "O=[C]c1cc(CO)on1 + [H] (hydrogen atom)", "bond_dissociation_enthalpy_kcal_per_mol": 93.0}
{"bond": "C-H", "radicals_formed": "O=Cc1cc([CH]O)on1 + [H] (hydrogen atom)", "bond_dissociation_enthalpy_kcal_per_mol": 83.7}
{"bond": "C-O", "radicals_formed": "[CH2]c1cc(C=O)no1 + [OH] (hydroxyl radical)", "bond_dissociation_enthalpy_kcal_per_mol": 79.8}

NC(=O)C1C2C=CC=CC21:

{"bond": "C-H", "radicals_formed": "NC(=O)C1C2C=[C]C=CC21 + [H] (hydrogen atom)", "bond_dissociation_enthalpy_kcal_per_mol": 112.0}
{"bond": "N-H", "radicals_formed": "[NH]C(=O)C1C2C=CC=CC21 + [H] (hydrogen atom)", "bond_dissociation_enthalpy_kcal_per_mol": 111.8}
{"bond": "C-H", "radicals_formed": "NC(=O)C1C2[C]=CC=CC21 + [H] (hydrogen atom)", "bond_dissociation_enthalpy_kcal_per_mol": 110.5}
{"bond": "C-H", "radicals_formed": "NC(=O)[C]1C2C=CC=CC12 + [H] (hydrogen atom)", "bond_dissociation_enthalpy_kcal_per_mol": 108.7}
{"bond": "C-H", "radicals_formed": "NC(=O)C1[C]2C=CC=CC21 + [H] (hydrogen atom)", "bond_dissociation_enthalpy_kcal_per_mol": 106.3}
{"bond": "C-C", "radicals_formed": "N[C]=O + [CH]1C2C=CC=CC12", "bond_dissociation_enthalpy_kcal_per_mol": 99.6}
{"bond": "C-N", "radicals_formed": "[NH2] (amino radical) + O=[C]C1C2C=CC=CC12", "bond_dissociation_enthalpy_kcal_per_mol": 98.5}

C=CCN1CC1C(=O)OC:

{"bond": "C-H", "radicals_formed": "[CH]=CCN1CC1C(=O)OC + [H] (hydrogen atom)", "bond_dissociation_enthalpy_kcal_per_mol": 111.6}
{"bond": "C-H", "radicals_formed": "C=[C]CN1CC1C(=O)OC + [H] (hydrogen atom)", "bond_dissociation_enthalpy_kcal_per_mol": 109.2}
{"bond": "C-H", "radicals_formed": "C=CCN1[CH]C1C(=O)OC + [H] (hydrogen atom)", "bond_dissociation_enthalpy_kcal_per_mol": 103.7}
{"bond": "C-H", "radicals_formed": "C=CCN1C[C]1C(=O)OC + [H] (hydrogen atom)", "bond_dissociation_enthalpy_kcal_per_mol": 101.1}
{"bond": "C-O", "radicals_formed": "C=CCN1CC1[C]=O + C[O] (methoxy radical)", "bond_dissociation_enthalpy_kcal_per_mol": 100.9}
{"bond": "C-H", "radicals_formed": "[CH2]OC(=O)C1CN1CC=C + [H] (hydrogen atom)", "bond_dissociation_enthalpy_kcal_per_mol": 99.6}
{"bond": "C-C", "radicals_formed": "C=CCN1[CH]C1 + CO[C]=O", "bond_dissociation_enthalpy_kcal_per_mol": 98.5}
{"bond": "C-C", "radicals_formed": "[CH]=C (vinyl radical) + [CH2]N1CC1C(=O)OC", "bond_dissociation_enthalpy_kcal_per_mol": 97.4}
{"bond": "C-O", "radicals_formed": "C=CCN1CC1C([O])=O + [CH3] (methyl radical)", "bond_dissociation_enthalpy_kcal_per_mol": 87.7}
{"bond": "C-H", "radicals_formed": "C=C[CH]N1CC1C(=O)OC + [H] (hydrogen atom)", "bond_dissociation_enthalpy_kcal_per_mol": 81.5}
{"bond": "C-N", "radicals_formed": "[CH2]C=C (allyl radical) + COC(=O)C1C[N]1", "bond_dissociation_enthalpy_kcal_per_mol": 64.8}

COCCCS:

{"bond": "C-H", "radicals_formed": "COC[CH]CS + [H] (hydrogen atom)", "bond_dissociation_enthalpy_kcal_per_mol": 98.9}
{"bond": "C-H", "radicals_formed": "[CH2]OCCCS + [H] (hydrogen atom)", "bond_dissociation_enthalpy_kcal_per_mol": 96.3}
{"bond": "C-H", "radicals_formed": "CO[CH]CCS + [H] (hydrogen atom)", "bond_dissociation_enthalpy_kcal_per_mol": 95.2}
{"bond": "C-H", "radicals_formed": "COCC[CH]S + [H] (hydrogen atom)", "bond_dissociation_enthalpy_kcal_per_mol": 94.6}
{"bond": "S-H", "radicals_formed": "COCCC[S] + [H] (hydrogen atom)", "bond_dissociation_enthalpy_kcal_per_mol": 86.8}
{"bond": "C-O", "radicals_formed": "C[O] (methoxy radical) + [CH2]CCS", "bond_dissociation_enthalpy_kcal_per_mol": 86.4}
{"bond": "C-C", "radicals_formed": "[CH2]OC + [CH2]CS", "bond_dissociation_enthalpy_kcal_per_mol": 86.3}
{"bond": "C-C", "radicals_formed": "[CH2]COC + [CH2]S", "bond_dissociation_enthalpy_kcal_per_mol": 84.6}
{"bond": "C-O", "radicals_formed": "[CH3] (methyl radical) + [O]CCCS", "bond_dissociation_enthalpy_kcal_per_mol": 83.8}
{"bond": "C-S", "radicals_formed": "[CH2]CCOC + [SH] (sulfanyl radical)", "bond_dissociation_enthalpy_kcal_per_mol": 75.4}

Nc1cc(C=O)n[nH]1:

{"bond": "C-H", "radicals_formed": "Nc1[c]c(C=O)n[nH]1 + [H] (hydrogen atom)", "bond_dissociation_enthalpy_kcal_per_mol": 122.2}
{"bond": "C-N", "radicals_formed": "[NH2] (amino radical) + O=Cc1c[c][nH]n1", "bond_dissociation_enthalpy_kcal_per_mol": 109.6}
{"bond": "C-C", "radicals_formed": "Nc1c[c]n[nH]1 + [CH]=O (formyl radical)", "bond_dissociation_enthalpy_kcal_per_mol": 103.9}
{"bond": "C-H", "radicals_formed": "Nc1cc([C]=O)n[nH]1 + [H] (hydrogen atom)", "bond_dissociation_enthalpy_kcal_per_mol": 92.2}
{"bond": "N-H", "radicals_formed": "NC1=CC(C=O)=N[N]1 + [H] (hydrogen atom)", "bond_dissociation_enthalpy_kcal_per_mol": 91.6}
{"bond": "N-H", "radicals_formed": "[NH]c1cc(C=O)n[nH]1 + [H] (hydrogen atom)", "bond_dissociation_enthalpy_kcal_per_mol": 86.0}